# Bond dissociation enthalpy by substituent, computed (gas phase, 298.15 K, machine-learned potential, ±0.5 kcal/mol)

substituent: molecule, product, bond dissociation enthalpy (kcal/mol)
aminomethyl: NCc1cc(O)on1, NCc1[c]c(O)on1 + [H], 122.5
amino: Nc1cc(O)on1, Nc1[c]c(O)on1 + [H], 122.6
H: Oc1ccno1, Oc1[c]cno1 + [H], 122.8
acetoxy: CC(=O)Oc1cc(O)on1, CC(=O)Oc1[c]c(O)on1 + [H], 122.9
methylthio: CSc1cc(O)on1, CSc1[c]c(O)on1 + [H], 123.2
mercapto: Oc1cc(S)no1, Oc1[c]c(S)no1 + [H], 123.3
methoxy: COc1cc(O)on1, COc1[c]c(O)on1 + [H], 123.7
hydroxy: Oc1cc(O)on1, Oc1[c]c(O)on1 + [H], 123.8
trifluoromethyl: Oc1cc(C(F)(F)F)no1, Oc1[c]c(C(F)(F)F)no1 + [H], 124.2
methoxycarbonyl: COC(=O)c1cc(O)on1, COC(=O)c1[c]c(O)on1 + [H], 124.2
formyl: O=Cc1cc(O)on1, O=Cc1[c]c(O)on1 + [H], 124.3
nitro: O=[N+]([O-])c1cc(O)on1, O=[N+]([O-])c1[c]c(O)on1 + [H], 125.1